Proton affinities (computed, isolated molecules, 298.15 K, from a machine-learned potential, ±0.5 kcal/mol):

**CC(=O)Oc1ccnc(S(C)(=O)=O)n1**

| ion formed | atom | proton affinity (kcal/mol) |
| --- | --- | --- |
| CC(=O)Oc1cc[nH+]c(S(C)(=O)=O)n1 | N | 214.9 |
| CC(=O)Oc1ccnc(S(C)(=O)=O)[nH+]1 | N | 213.8 |
| CC(=O)Oc1ccnc(S(C)(=O)=[OH+])n1 | O | 202.4 |

**CC(=O)Oc1nccc(C(N)=O)n1**

| ion formed | atom | proton affinity (kcal/mol) |
| --- | --- | --- |
| CC(=O)Oc1nc(C(N)=O)cc[nH+]1 | N | 215.5 |
| CC(=O)Oc1nccc(C(N)=O)[nH+]1 | N | 214.8 |
| CC(=O)Oc1nccc(C(N)=[OH+])n1 | O | 206.8 |

**CC(=O)Oc1nccc(CN)n1**

| ion formed | atom | proton affinity (kcal/mol) |
| --- | --- | --- |
| CC(=O)Oc1nccc(CN)[nH+]1 | N | 227.3 |
| CC(=O)Oc1nc(CN)cc[nH+]1 | N | 224.4 |
| CC(=O)Oc1nccc(C[NH3+])n1 | N | 223.3 |

**CC(=O)Oc1nccc(S(C)(=O)=O)n1**

| ion formed | atom | proton affinity (kcal/mol) |
| --- | --- | --- |
| CC(=O)Oc1nc(S(C)(=O)=O)cc[nH+]1 | N | 211.0 |
| CC(=O)Oc1nccc(S(C)(=O)=O)[nH+]1 | N | 210.6 |
| CC(=[OH+])Oc1nccc(S(C)(=O)=O)n1 | O | 201.9 |
| CC(=O)Oc1nccc(S(C)(=O)=[OH+])n1 | O | 194.8 |

**CC(=O)Oc1nccc(S)n1**

| ion formed | atom | proton affinity (kcal/mol) |
| --- | --- | --- |
| CC(=O)Oc1nc(S)cc[nH+]1 | N | 221.7 |
| CC(=O)Oc1nccc(S)[nH+]1 | N | 216.5 |
| CC(=O)Oc1nccc([SH2+])n1 | S | 178.0 |

**CC(=O)c1ccnc(C(C)(C)C)n1**

| ion formed | atom | proton affinity (kcal/mol) |
| --- | --- | --- |
| CC(=O)c1ccnc(C(C)(C)C)[nH+]1 | N | 222.3 |
| CC(=O)c1cc[nH+]c(C(C)(C)C)n1 | N | 219.3 |
| CC(=[OH+])c1ccnc(C(C)(C)C)n1 | O | 204.8 |

**CC(=O)c1ccnc(C2CC2)n1**

| ion formed | atom | proton affinity (kcal/mol) |
| --- | --- | --- |
| CC(=O)c1ccnc(C2CC2)[nH+]1 | N | 219.6 |
| CC(=O)c1cc[nH+]c(C2CC2)n1 | N | 218.7 |
| CC(=[OH+])c1ccnc(C2CC2)n1 | O | 203.8 |

**CC(=O)c1ccnc(C=O)n1**

| ion formed | atom | proton affinity (kcal/mol) |
| --- | --- | --- |
| CC(=O)c1ccnc(C=O)[nH+]1 | N | 211.7 |
| CC(=O)c1cc[nH+]c(C=O)n1 | N | 210.1 |
| CC(=[OH+])c1ccnc(C=O)n1 | O | 196.7 |
| CC(=O)c1ccnc(C=[OH+])n1 | O | 193.7 |

**CC(=O)c1ccnc(CN)n1**

| ion formed | atom | proton affinity (kcal/mol) |
| --- | --- | --- |
| CC(=O)c1ccnc(CN)[nH+]1 | N | 225.3 |
| CC(=O)c1cc[nH+]c(CN)n1 | N | 224.0 |
| CC(=O)c1ccnc(C[NH3+])n1 | N | 221.9 |
| CC(=[OH+])c1ccnc(CN)n1 | O | 204.0 |

**CC(=O)c1ccnc(N)n1**

| ion formed | atom | proton affinity (kcal/mol) |
| --- | --- | --- |
| CC(=O)c1ccnc(N)[nH+]1 | N | 220.7 |
| CC(=O)c1cc[nH+]c(N)n1 | N | 216.4 |
| CC(=[OH+])c1ccnc(N)n1 | O | 206.5 |
| CC(=O)c1ccnc([NH3+])n1 | N | 200.3 |

**CC(=O)c1nccc(Br)n1**

| ion formed | atom | proton affinity (kcal/mol) |
| --- | --- | --- |
| CC(=O)c1nc(Br)cc[nH+]1 | N | 216.2 |
| CC(=O)c1nccc(Br)[nH+]1 | N | 214.1 |
| CC(=[OH+])c1nccc(Br)n1 | O | 205.1 |

**CC(=O)c1nccc(C(C)(C)C)n1**

| ion formed | atom | proton affinity (kcal/mol) |
| --- | --- | --- |
| CC(=O)c1nccc(C(C)(C)C)[nH+]1 | N | 226.1 |
| CC(=O)c1nc(C(C)(C)C)cc[nH+]1 | N | 224.8 |
| CC(=[OH+])c1nccc(C(C)(C)C)n1 | O | 211.9 |